# Geometry of CS[C@H](Cl)CS(C)(=O)=O, C4H9ClO2S2, calculated (isolated molecules, Å, at the energy minimum)

Rotational constants (GHz): 1.878, 0.582, 0.509

18
CS[C@H](Cl)CS(C)(=O)=O C4H9ClO2S2
O -0.328 -0.486 2.348
H -0.794 2.273 2.918
H 1.903 -0.288 0.414
H -1.257 -1.533 -2.989
H -0.717 -2.914 -1.993
H 0.021 2.887 1.456
C -0.549 2.065 1.879
S 0.473 0.630 1.937
H 1.296 1.257 -0.206
C 1.006 0.314 0.257
O 1.659 0.978 2.661
H -1.443 1.857 1.302
C -0.409 -2.149 -2.702
C 0.021 -0.463 -0.592
Cl -1.359 0.588 -1.089
S 0.897 -1.127 -2.006
H 0.009 -2.623 -3.585
H -0.428 -1.265 -0.011